Distorted molecules, computed positions (Å) and forces (meV/Å, ±9). Atoms in the order of the SMILES, hydrogens last

# CC(=O)N/C(C)=C/c1ccco1

Energy above the relaxed shape: 1239 meV

| atom | x (Å) | y (Å) | z (Å) | Fx (meV/Å) | Fy (meV/Å) | Fz (meV/Å) |
| --- | --- | --- | --- | --- | --- | --- |
| C1 | 1.723 | -3.210 | 1.948 | -11 | 6 | 1 |
| C2 | 0.786 | -2.103 | 1.524 | 19 | -6 | -4 |
| O3 | -0.198 | -1.811 | 2.174 | -54 | 14 | 37 |
| N4 | 1.168 | -1.459 | 0.376 | -407 | 142 | 237 |
| C5 | 0.589 | -0.347 | -0.269 | 4567 | -1456 | -2891 |
| C6 | 1.385 | 0.041 | -1.477 | 659 | -350 | -269 |
| C7 | -0.440 | 0.325 | 0.012 | -5902 | -2417 | 8228 |
| C8 | -1.233 | 1.386 | -0.344 | -118 | 1903 | -1862 |
| C9 | -2.388 | 1.959 | 0.102 | -22 | -210 | 224 |
| C10 | -2.660 | 3.065 | -0.758 | 49 | -37 | 2 |
| C11 | -1.654 | 3.090 | -1.663 | 197 | -77 | -89 |
| O12 | -0.773 | 2.077 | -1.430 | -541 | 995 | -530 |
| H13 | 1.141 | -3.984 | 2.439 | -5 | -5 | -3 |
| H14 | 2.278 | -3.640 | 1.117 | 5 | -3 | -3 |
| H15 | 2.432 | -2.809 | 2.671 | 5 | 4 | 3 |
| H16 | 2.002 | -1.811 | -0.061 | -51 | 82 | -41 |
| H17 | 0.927 | 0.860 | -2.014 | -3 | -20 | 33 |
| H18 | 1.476 | -0.812 | -2.153 | 54 | 7 | -67 |
| H19 | 2.394 | 0.340 | -1.183 | 57 | 10 | -58 |
| H20 | -0.988 | -0.173 | 1.072 | 1517 | 1413 | -2960 |
| H21 | -2.967 | 1.621 | 0.944 | 12 | -2 | -3 |
| H22 | -3.488 | 3.751 | -0.709 | 2 | -29 | 22 |
| H23 | -1.422 | 3.728 | -2.495 | -29 | 36 | -9 |

Bond to hydrogen, length, relaxed length, force on H away from its neighbour:
C1–H13 1.086 1.086 5
C1–H14 1.088 1.088 6
C1–H15 1.089 1.089 7
N4–H16 1.005 1.005 -53
C6–H17 1.081 1.081 -30
C6–H18 1.092 1.092 41
C6–H19 1.093 1.093 40
C7–H20 1.293 1.078 -3614
C9–H21 1.076 1.076 -8
C10–H22 1.076 1.076 -19
C11–H23 1.074 1.074 22

# O=[N+]([O-])c1cnn[nH]1

Energy above the relaxed shape: 1615 meV

| atom | x (Å) | y (Å) | z (Å) | Fx (meV/Å) | Fy (meV/Å) | Fz (meV/Å) |
| --- | --- | --- | --- | --- | --- | --- |
| O1 | 1.791 | 1.463 | -0.034 | -1981 | -34 | -1145 |
| N2 | 0.536 | 1.410 | -0.233 | 1105 | 5446 | 2085 |
| O3 | -0.204 | 2.488 | -0.327 | 1834 | -3752 | -325 |
| C4 | -0.015 | 0.186 | 0.027 | -1063 | -3176 | 783 |
| C5 | -1.304 | -0.317 | 0.154 | 37 | 478 | -1860 |
| N6 | -1.237 | -1.704 | 0.086 | -309 | 1545 | 1014 |
| N7 | -0.017 | -2.070 | 0.157 | 1866 | 1510 | 184 |
| N8 | 0.797 | -0.894 | 0.206 | -12899 | -541 | 137 |
| H9 | -2.210 | 0.274 | 0.029 | 240 | -533 | 208 |
| H10 | 1.646 | -0.981 | 0.122 | 11170 | -943 | -1080 |

Bond to hydrogen, length, relaxed length, force on H away from its neighbour:
C5–H9 1.089 1.073 -513
N8–H10 0.858 1.007 11260

# CC1=CCC[C@H]1C(C)C

Energy above the relaxed shape: 573 meV

| atom | x (Å) | y (Å) | z (Å) | Fx (meV/Å) | Fy (meV/Å) | Fz (meV/Å) |
| --- | --- | --- | --- | --- | --- | --- |
| C1 | -0.327 | 2.501 | 1.014 | 2885 | -3304 | -8624 |
| C2 | 0.140 | 1.028 | 1.033 | -558 | 1030 | 1001 |
| C3 | 0.055 | 0.269 | 2.128 | 91 | -225 | -61 |
| C4 | 0.533 | -1.137 | 1.894 | -24 | -49 | 54 |
| C5 | 1.214 | -1.045 | 0.514 | -14 | 27 | 57 |
| C6 | 0.693 | 0.253 | -0.142 | -51 | 326 | -93 |
| C7 | -0.350 | 0.044 | -1.255 | -15 | -20 | -27 |
| C8 | -1.552 | -0.766 | -0.785 | -28 | 18 | 3 |
| C9 | 0.285 | -0.595 | -2.485 | 12 | 24 | 9 |
| H10 | -1.111 | 2.551 | 0.191 | 497 | 204 | 1259 |
| H11 | -0.613 | 2.858 | 1.856 | -1836 | 2249 | 5448 |
| H12 | 0.531 | 3.069 | 0.523 | -979 | -264 | 995 |
| H13 | -0.345 | 0.607 | 3.075 | 1 | -2 | 11 |
| H14 | 1.220 | -1.481 | 2.668 | 3 | -6 | -11 |
| H15 | -0.309 | -1.835 | 1.890 | 17 | 7 | -6 |
| H16 | 1.030 | -1.927 | -0.099 | -13 | 7 | -8 |
| H17 | 2.292 | -0.972 | 0.649 | -3 | 15 | -2 |
| H18 | 1.522 | 0.809 | -0.594 | 1 | -14 | -6 |
| H19 | -0.706 | 1.037 | -1.549 | 1 | 2 | 8 |
| H20 | -1.254 | -1.778 | -0.504 | 8 | -15 | -3 |
| H21 | -2.032 | -0.306 | 0.079 | 7 | -4 | -10 |
| H22 | -2.292 | -0.853 | -1.581 | 9 | 9 | 6 |
| H23 | 1.144 | -0.018 | -2.830 | -7 | -4 | -1 |
| H24 | -0.432 | -0.657 | -3.305 | -10 | -5 | 0 |
| H25 | 0.627 | -1.608 | -2.270 | 5 | -6 | 3 |

Bond to hydrogen, length, relaxed length, force on H away from its neighbour:
C1–H10 1.138 1.092 -1244
C1–H11 0.958 1.089 6173
C1–H12 1.140 1.092 -1297
C3–H13 1.082 1.082 9
C4–H14 1.091 1.091 -4
C4–H15 1.094 1.094 -18
C5–H16 1.090 1.090 1
C5–H17 1.089 1.089 -2
C6–H18 1.096 1.096 -4
C7–H19 1.095 1.095 -1
C8–H20 1.092 1.092 15
C8–H21 1.090 1.090 -13
C8–H22 1.090 1.090 -11
C9–H23 1.091 1.091 -7
C9–H24 1.091 1.091 7
C9–H25 1.091 1.091 8